**Calculated effects of one substituent (isolated molecules, 298.15 K, ±2 kJ/mol)**

Bond dissociation enthalpy:

| substituent | molecule | product | bond dissociation enthalpy (kJ/mol) |
| --- | --- | --- | --- |
| ethynyl | C#CCNC(=O)OCC#N | C#CCN[C]=O + N#CC[O] | 417.3 |
| dimethylamino | CN(C)CNC(=O)OCC#N | CN(C)CN[C]=O + N#CC[O] | 418.4 |
| H | CNC(=O)OCC#N | CN[C]=O + N#CC[O] | 418.6 |
| ethyl | CCCNC(=O)OCC#N | CCCN[C]=O + N#CC[O] | 419.2 |
| methyl | CCNC(=O)OCC#N | CCN[C]=O + N#CC[O] | 419.5 |
| formyl | N#CCOC(=O)NCC=O | N#CC[O] + O=[C]NCC=O | 419.6 |
| methylthio | CSCNC(=O)OCC#N | CSCN[C]=O + N#CC[O] | 419.9 |
| cyano | N#CCNC(=O)OCC#N | N#CCN[C]=O + N#CC[O] | 420.3 |
| acetoxy | CC(=O)OCNC(=O)OCC#N | CC(=O)OCN[C]=O + N#CC[O] | 421.1 |
| trifluoromethyl | N#CCOC(=O)NCC(F)(F)F | N#CC[O] + O=[C]NCC(F)(F)F | 421.2 |
| acetamido | CC(=O)NCNC(=O)OCC#N | CC(=O)NCN[C]=O + N#CC[O] | 423.1 |
| methylsulfonyl | CS(=O)(=O)CNC(=O)OCC#N | CS(=O)(=O)CN[C]=O + N#CC[O] | 423.3 |

Exchange of bromine for chlorine with Cl:

| substituent | molecule | product | reaction enthalpy (kJ/mol) |
| --- | --- | --- | --- |
| carbamoyl | CN(C)CCC(Br)C(N)=O | CN(C)CCC(Cl)C(N)=O + Br | 6.9 |
| hydroxymethyl | CN(C)CCC(Br)CO | CN(C)CCC(Cl)CO + Br | 8.3 |
| ethyl | CCC(Br)CCN(C)C | CCC(Cl)CCN(C)C + Br | 8.3 |
| H | CN(C)CCCBr | CN(C)CCCCl + Br | 9.5 |
| cyano | CN(C)CCC(Br)C#N | CN(C)CCC(Cl)C#N + Br | 10.6 |
| methoxymethyl | COCC(Br)CCN(C)C | COCC(Cl)CCN(C)C + Br | 11.5 |
| formyl | CN(C)CCC(Br)C=O | CN(C)CCC(Cl)C=O + Br | 16.4 |